Conformers, calculated (gas phase, atoms numbered as in the SMILES, hydrogens last, machine-learned potential, ±0.004 eV):

**N[C@@H](F)C(=O)OCC=O**

conformer: shape | relative energy (eV)
1: H10-N1-C2-F3 -69°; N1-C2-C4-O5 -30°; C2-C4-O6-C7 180°; C4-O6-C7-C8 76°; O6-C7-C8-O9 0° | 0.000
2: H10-N1-C2-F3 -67°; N1-C2-C4-O5 -33°; C2-C4-O6-C7 176°; C4-O6-C7-C8 70°; O6-C7-C8-O9 -177° | 0.007
3: H10-N1-C2-F3 -60°; N1-C2-C4-O5 128°; C2-C4-O6-C7 -179°; C4-O6-C7-C8 70°; O6-C7-C8-O9 -179° | 0.028
4: H10-N1-C2-F3 -67°; N1-C2-C4-O5 -37°; C2-C4-O6-C7 178°; C4-O6-C7-C8 178°; O6-C7-C8-O9 0° | 0.068
5: H10-N1-C2-F3 -62°; N1-C2-C4-O5 130°; C2-C4-O6-C7 -179°; C4-O6-C7-C8 -172°; O6-C7-C8-O9 3° | 0.070

**N[C@@H](F)C(=O)OCS**

1: H9-N1-C2-F3 -68°; N1-C2-C4-O5 -33°; C2-C4-O6-C7 177°; C4-O6-C7-S8 78°; O6-C7-S8-H14 -79° | 0.000
2: H9-N1-C2-F3 -67°; N1-C2-C4-O5 -37°; C2-C4-O6-C7 177°; C4-O6-C7-S8 -77°; O6-C7-S8-H14 79° | 0.007
3: H9-N1-C2-F3 -67°; N1-C2-C4-O5 -37°; C2-C4-O6-C7 177°; C4-O6-C7-S8 -176°; O6-C7-S8-H14 -76° | 0.096
4: H9-N1-C2-F3 -109°; N1-C2-C4-O5 -7°; C2-C4-O6-C7 178°; C4-O6-C7-S8 78°; O6-C7-S8-H14 -80° | 0.109
5: H9-N1-C2-F3 59°; N1-C2-C4-O5 -34°; C2-C4-O6-C7 177°; C4-O6-C7-S8 180°; O6-C7-S8-H14 -175° | 0.216

**NC(N)C(=O)OCCO**

1: H10-N1-C2-N3 61°; N1-C2-N3-H13 64°; N1-C2-C4-O5 59°; C2-C4-O6-C7 179°; C4-O6-C7-C8 68°; hydrogen bond O9-H···O5 1.94 Å | 0.000
2: H10-N1-C2-N3 171°; N1-C2-N3-H13 -176°; N1-C2-C4-O5 -32°; C2-C4-O6-C7 172°; C4-O6-C7-C8 71°; hydrogen bond O9-H···O5 1.93 Å | 0.009
3: H10-N1-C2-N3 -177°; N1-C2-N3-H13 -172°; N1-C2-C4-O5 17°; C2-C4-O6-C7 177°; C4-O6-C7-C8 -146° | 0.017
4: H10-N1-C2-N3 176°; N1-C2-N3-H13 60°; N1-C2-C4-O5 -9°; C2-C4-O6-C7 179°; C4-O6-C7-C8 -81° | 0.055
5: H10-N1-C2-N3 -178°; N1-C2-N3-H13 -60°; N1-C2-C4-O5 2°; C2-C4-O6-C7 177°; C4-O6-C7-C8 -179° | 0.062